**Geometry and vibrations, calculated (gas phase, Å, at the energy minimum)**

C[S@@](=O)CSSCC(N)=O, C4H9NO2S3

Frequencies (harmonic, cm-1): 32, 68, 82, 112, 142, 150, 191, 220, 244, 272, 311, 336, 428, 431, 446, 522, 543, 633, 637, 697, 722, 737, 802, 807, 875, 918, 958, 973, 1092, 1118, 1141, 1192, 1206, 1260, 1334, 1387, 1407, 1457, 1459, 1476, 1647, 1769, 3042, 3053, 3072, 3132, 3146, 3149, 3159, 3502, 3693
Zero-point energy: 3.793 eV
Entropy at 298.15 K (vibrations below 60 cm^-1 counted as 60): 463.8 J/(mol K)
Rotational constants (GHz): 1.272, 0.617, 0.503

19
C[S@@](=O)CSSCC(N)=O
C 2.2081 0.5686 1.4740
H -0.5134 -2.9562 0.5418
C -1.7353 -0.5693 -1.4317
H 0.7601 2.9054 0.7788
H 2.4819 1.4461 2.0574
S -2.2821 0.9572 -0.6203
C 0.4215 2.0952 0.1304
S 1.8753 1.0602 -0.2161
H 3.0424 -0.1266 1.4321
S -0.9715 1.2357 0.8999
H 1.3247 0.0792 1.8804
O -2.8216 -2.2908 -0.1672
H -2.4792 -0.7211 -2.2137
H 0.2687 -1.6475 -0.3211
H -0.7519 -0.4108 -1.8670
H 0.0996 2.5048 -0.8255
N -0.5536 -2.1966 -0.1130
O 1.4015 -0.1643 -0.9172
C -1.7754 -1.7692 -0.5022

C[S@@](=O)CSSCOC(F)(F)F, C4H7F3O2S3

Frequencies (harmonic, cm-1): 23, 41, 48, 66, 111, 131, 165, 189, 211, 232, 277, 307, 329, 337, 438, 441, 452, 526, 607, 625, 627, 667, 695, 740, 768, 804, 873, 957, 965, 971, 1068, 1103, 1154, 1193, 1217, 1233, 1288, 1321, 1335, 1377, 1400, 1454, 1472, 1499, 3044, 3052, 3055, 3132, 3137, 3152, 3162
Zero-point energy: 3.315 eV
Entropy at 298.15 K (vibrations below 60 cm^-1 counted as 60): 497.7 J/(mol K)
Rotational constants (GHz): 0.879, 0.435, 0.357

19
C[S@@](=O)CSSCOC(F)(F)F
H -2.9364 -0.1082 0.9164
F 0.1951 1.6264 1.4536
C 0.5279 -1.5027 -1.8586
H 1.8466 0.4749 -0.2733
F -1.0981 3.3353 1.6592
S -0.2877 0.1034 -2.0054
H 3.0402 -0.4923 0.6362
F -1.4845 1.5356 2.7839
H 3.1205 -0.4534 -1.1452
O 0.4150 -1.6713 0.8058
S -2.1584 -0.2178 -1.2831
O -1.8611 1.6262 0.5914
H -0.2081 -2.2955 -1.9788
C 2.4597 -0.4237 -0.2801
S 1.3884 -1.8588 -0.2974
H -1.1511 -0.3259 0.8757
C -1.0759 2.0159 1.6049
C -2.0015 0.2050 0.4518
H 1.2694 -1.5731 -2.6571